# Reaction enthalpies from bond strengths, calculated (isolated molecules, 298.15 K, bond dissociation enthalpies in kJ/mol, from a machine-learned potential, ±2 kJ/mol)

COCNC(=O)NC[N+](=O)[O-] + N -> NC[N+](=O)[O-] + COCNC(N)=O; broken C-N in COCNC(=O)NC[N+](=O)[O-] 397.9, N-H in N 448.6; formed C-N in NC[N+](=O)[O-] 372.2, N-H in COCNC(N)=O 456.0; ΔH 846.5 - 828.2 = 18.3 kJ/mol